## Bond strengths, computed (isolated molecules, 298.15 K, machine-learned potential, ±2 kJ/mol)

### NC(=O)CNC(=O)NCCl

bond: radicals formed | bond dissociation enthalpy (kJ/mol)
- C-Cl: [CH2]NC(=O)NCC(N)=O + chlorine atom, [Cl] | 330.4
- C-C: N[C]=O + [CH2]NC(=O)NCCl | 347.6
- C-H: NC(=O)[CH]NC(=O)NCCl + hydrogen atom, [H] | 353.7
- C-N: [CH2]C(N)=O + [NH]C(=O)NCCl | 378.3
- C-N: [NH]C(=O)NCC(N)=O + [CH2]Cl | 379.3
- C-N: NC(=O)CN[C]=O + [NH]CCl | 399.1
- C-N: [NH]CC(N)=O + O=[C]NCCl | 399.9
- C-H: NC(=O)CNC(=O)N[CH]Cl + hydrogen atom, [H] | 401.5
- C-N: amino radical, [NH2] + O=[C]CNC(=O)NCCl | 426.2
- N-H: NC(=O)C[N]C(=O)NCCl + hydrogen atom, [H] | 434.3
- N-H: NC(=O)CNC(=O)[N]CCl + hydrogen atom, [H] | 444.8
- N-H: [NH]C(=O)CNC(=O)NCCl + hydrogen atom, [H] | 477.7

### NC(=O)CNC(=O)NC[N+](=O)[O-]

- C-N: [CH2]NC(=O)NCC(N)=O + O=[N+][O-] | 237.0
- C-C: N[C]=O + [CH2]NC(=O)NC[N+](=O)[O-] | 348.5
- C-H: NC(=O)[CH]NC(=O)NC[N+](=O)[O-] + hydrogen atom, [H] | 356.2
- C-H: NC(=O)CNC(=O)N[CH][N+](=O)[O-] + hydrogen atom, [H] | 365.7
- C-N: [CH2]C(N)=O + [NH]C(=O)NC[N+](=O)[O-] | 383.1
- C-N: [NH]C(=O)NCC(N)=O + [CH2][N+](=O)[O-] | 390.4
- C-N: NC(=O)CN[C]=O + [NH]C[N+](=O)[O-] | 400.8
- C-N: [NH]CC(N)=O + O=[C]NC[N+](=O)[O-] | 407.9
- C-N: amino radical, [NH2] + O=[C]CNC(=O)NC[N+](=O)[O-] | 424.4
- N-H: NC(=O)C[N]C(=O)NC[N+](=O)[O-] + hydrogen atom, [H] | 440.4
- N-H: NC(=O)CNC(=O)[N]C[N+](=O)[O-] + hydrogen atom, [H] | 452.0
- N-H: [NH]C(=O)CNC(=O)NC[N+](=O)[O-] + hydrogen atom, [H] | 475.8

### NC(=O)CNC(=O)NCc1ccccc1

- C-N: [NH]C(=O)NCC(N)=O + benzyl radical, [CH2]c1ccccc1 | 331.8
- C-H: NC(=O)CNC(=O)N[CH]c1ccccc1 + hydrogen atom, [H] | 347.8
- C-C: N[C]=O + [CH2]NC(=O)NCc1ccccc1 | 349.6
- C-H: NC(=O)[CH]NC(=O)NCc1ccccc1 + hydrogen atom, [H] | 353.1
- C-N: [CH2]C(N)=O + [NH]C(=O)NCc1ccccc1 | 374.1
- C-N: [NH]CC(N)=O + O=[C]NCc1ccccc1 | 394.1
- C-N: NC(=O)CN[C]=O + [NH]Cc1ccccc1 | 402.5
- C-C: [CH2]NC(=O)NCC(N)=O + phenyl radical, [c]1ccccc1 | 404.4
- C-N: amino radical, [NH2] + O=[C]CNC(=O)NCc1ccccc1 | 423.5
- N-H: NC(=O)CNC(=O)[N]Cc1ccccc1 + hydrogen atom, [H] | 429.1
- N-H: NC(=O)C[N]C(=O)NCc1ccccc1 + hydrogen atom, [H] | 429.8
- C-H: NC(=O)CNC(=O)NCc1c[c]ccc1 + hydrogen atom, [H] | 470.9
- C-H: NC(=O)CNC(=O)NCc1[c]cccc1 + hydrogen atom, [H] | 471.9
- C-H: NC(=O)CNC(=O)NCc1cc[c]cc1 + hydrogen atom, [H] | 472.1
- N-H: [NH]C(=O)CNC(=O)NCc1ccccc1 + hydrogen atom, [H] | 476.3

### NCCNC(=O)NCC(=O)O

- C-C: [CH2]N + [CH2]NC(=O)NCC(=O)O | 333.2
- C-H: NCCNC(=O)N[CH]C(=O)O + hydrogen atom, [H] | 357.3
- C-C: [CH2]NC(=O)NCCN + O=[C]O | 368.1
- C-N: [NH]C(=O)NCCN + [CH2]C(=O)O | 369.1
- C-N: amino radical, [NH2] + [CH2]CNC(=O)NCC(=O)O | 374.5
- C-H: N[CH]CNC(=O)NCC(=O)O + hydrogen atom, [H] | 391.2
- C-H: NC[CH]NC(=O)NCC(=O)O + hydrogen atom, [H] | 391.9
- C-N: [CH2]CN + [NH]C(=O)NCC(=O)O | 397.7
- C-N: NCCN[C]=O + [NH]CC(=O)O | 400.3
- C-N: [NH]CCN + O=[C]NCC(=O)O | 405.9
- N-H: [NH]CCNC(=O)NCC(=O)O + hydrogen atom, [H] | 419.3
- N-H: NCCNC(=O)[N]CC(=O)O + hydrogen atom, [H] | 433.7
- N-H: NCC[N]C(=O)NCC(=O)O + hydrogen atom, [H] | 439.0
- C-O: NCCNC(=O)NC[C]=O + hydroxyl radical, [OH] | 459.2
- O-H: NCCNC(=O)NCC([O])=O + hydrogen atom, [H] | 469.1

### NCCNC(=O)NCC(N)=O

- C-C: [CH2]N + [CH2]NC(=O)NCC(N)=O | 331.2
- C-C: [CH2]NC(=O)NCCN + N[C]=O | 351.4
- C-H: NCCNC(=O)N[CH]C(N)=O + hydrogen atom, [H] | 360.7
- C-N: amino radical, [NH2] + [CH2]CNC(=O)NCC(N)=O | 375.5
- C-N: [NH]C(=O)NCCN + [CH2]C(N)=O | 377.4
- C-H: NC[CH]NC(=O)NCC(N)=O + hydrogen atom, [H] | 391.1
- C-H: N[CH]CNC(=O)NCC(N)=O + hydrogen atom, [H] | 393.8
- C-N: [CH2]CN + [NH]C(=O)NCC(N)=O | 395.6
- C-N: NCCN[C]=O + [NH]CC(N)=O | 395.9
- C-N: [NH]CCN + NC(=O)CN[C]=O | 406.5
- C-N: NCCNC(=O)NC[C]=O + amino radical, [NH2] | 420.6
- N-H: [NH]CCNC(=O)NCC(N)=O + hydrogen atom, [H] | 422.2
- N-H: NCCNC(=O)[N]CC(N)=O + hydrogen atom, [H] | 431.5
- N-H: NCC[N]C(=O)NCC(N)=O + hydrogen atom, [H] | 441.8
- N-H: [NH]C(=O)CNC(=O)NCCN + hydrogen atom, [H] | 472.6

### NCCNC(=O)NCCN

- C-C: [CH2]N + [CH2]NC(=O)NCCN | 325.4
- C-N: amino radical, [NH2] + [CH2]CNC(=O)NCCN | 367.3
- C-H: N[CH]CNC(=O)NCCN + hydrogen atom, [H] | 385.4
- C-H: NC[CH]NC(=O)NCCN + hydrogen atom, [H] | 386.0
- C-N: [CH2]CN + [NH]C(=O)NCCN | 386.6
- C-N: [NH]CCN + NCCN[C]=O | 393.7
- N-H: [NH]CCNC(=O)NCCN + hydrogen atom, [H] | 419.1
- N-H: NCC[N]C(=O)NCCN + hydrogen atom, [H] | 428.8

### NCCNC(=O)NCCO

- C-C: [CH2]N + [CH2]NC(=O)NCCO | 337.5
- C-C: [CH2]NC(=O)NCCN + [CH2]O | 356.5
- C-N: amino radical, [NH2] + [CH2]CNC(=O)NCCO | 379.3
- C-H: N[CH]CNC(=O)NCCO + hydrogen atom, [H] | 390.2
- C-N: [NH]C(=O)NCCN + [CH2]CO | 399.6
- C-H: NCCNC(=O)NC[CH]O + hydrogen atom, [H] | 401.1
- C-N: [CH2]CN + [NH]C(=O)NCCO | 402.7
- C-H: NC[CH]NC(=O)NCCO + hydrogen atom, [H] | 402.9
- C-N: NCCN[C]=O + [NH]CCO | 404.6
- C-H: NCCNC(=O)N[CH]CO + hydrogen atom, [H] | 406.1
- C-N: [NH]CCN + O=[C]NCCO | 410.7
- C-O: [CH2]CNC(=O)NCCN + hydroxyl radical, [OH] | 416.3
- N-H: [NH]CCNC(=O)NCCO + hydrogen atom, [H] | 426.7
- N-H: NCC[N]C(=O)NCCO + hydrogen atom, [H] | 435.5
- N-H: NCCNC(=O)[N]CCO + hydrogen atom, [H] | 438.4
- O-H: NCCNC(=O)NCC[O] + hydrogen atom, [H] | 452.5

### NCCNC(=O)NCCl

- C-C: [CH2]N + [CH2]NC(=O)NCCl | 330.4
- C-Cl: [CH2]NC(=O)NCCN + chlorine atom, [Cl] | 333.3
- C-N: amino radical, [NH2] + [CH2]CNC(=O)NCCl | 369.4
- C-N: [NH]C(=O)NCCN + [CH2]Cl | 379.1
- C-H: NC[CH]NC(=O)NCCl + hydrogen atom, [H] | 388.3
- C-H: N[CH]CNC(=O)NCCl + hydrogen atom, [H] | 393.2
- C-N: NCCN[C]=O + [NH]CCl | 395.2
- C-N: [CH2]CN + [NH]C(=O)NCCl | 396.4
- C-H: NCCNC(=O)N[CH]Cl + hydrogen atom, [H] | 400.7
- C-N: [NH]CCN + O=[C]NCCl | 406.5
- N-H: [NH]CCNC(=O)NCCl + hydrogen atom, [H] | 417.5
- N-H: NCC[N]C(=O)NCCl + hydrogen atom, [H] | 436.1
- N-H: NCCNC(=O)[N]CCl + hydrogen atom, [H] | 438.9